Bond lengths and angles (computed, gas phase, atoms numbered as in the SMILES, hydrogens last)

**C/N=C(/CO)C(N)=O**

bond,length (Å)
C1-N2,1.452
N2=C3,1.268
C3-C4,1.506
C4-O5,1.398
C3-C6,1.513
C6-N7,1.355
C6=O8,1.215

angle,value (degrees)
C1-N2-C3,121.4
N2-C3-C4,118.3
N2-C3-C6,126.7
C4-C3-C6,115.0
C3-C4-O5,111.8
C3-C6-N7,115.2
C3-C6-O8,121.0
N7-C6-O8,123.8

**C/N=C(/CO)C1CC1**

bond,length (Å)
C1-N2,1.454
N2=C3,1.273
C3-C4,1.512
C4-O5,1.398
C3-C6,1.480
C6-C7,1.508
C7-C8,1.493
C8-C6,1.517

angle,value (degrees)
C1-N2-C3,119.6
N2-C3-C4,115.7
N2-C3-C6,125.5
C4-C3-C6,118.9
C3-C4-O5,111.7
C3-C6-C7,121.2
C3-C6-C8,118.8
C7-C6-C8,59.1
C6-C7-C8,60.8
C7-C8-C6,60.1

**C/N=C(\CO)C1CC1**

bond,length (Å)
C1-N2,1.455
N2=C3,1.274
C3-C4,1.518
C4-O5,1.413
C3-C6,1.485
C6-C7,1.496
C7-C8,1.496
C8-C6,1.521

angle,value (degrees)
C1-N2-C3,118.0
N2-C3-C4,123.0
N2-C3-C6,119.7
C4-C3-C6,117.2
C3-C4-O5,114.8
C3-C6-C7,119.1
C3-C6-C8,117.1
C7-C6-C8,59.4
C6-C7-C8,61.1
C7-C8-C6,59.5

**C/N=C(/CO)[C@@H]1CO1**

bond,length (Å)
C1-N2,1.456
N2=C3,1.271
C3-C4,1.507
C4-O5,1.399
C3-C6,1.487
C6-C7,1.470
C7-O8,1.423
O8-C6,1.428

angle,value (degrees)
C1-N2-C3,119.1
N2-C3-C4,117.6
N2-C3-C6,124.9
C4-C3-C6,117.5
C3-C4-O5,111.4
C3-C6-C7,120.2
C3-C6-O8,115.9
C7-C6-O8,58.8
C6-C7-O8,59.1
C7-O8-C6,62.1

**C/N=C(\CO)CC#N**

bond,length (Å)
C1-N2,1.457
N2=C3,1.269
C3-C4,1.517
C4-O5,1.411
C3-C6,1.514
C6-C7,1.463
C7#N8,1.157

angle,value (degrees)
C1-N2-C3,117.7
N2-C3-C4,125.0
N2-C3-C6,117.4
C4-C3-C6,117.6
C3-C4-O5,113.8
C3-C6-C7,110.8
C6-C7-N8,176.0